**Electron affinities of radicals (calculated, isolated molecules, 298.15 K, ±0.4 kcal/mol)**

radical: anion, electron affinity (kcal/mol)
[C]#CS(C)(=O)=O: [C-]#CS(C)(=O)=O, 98.6
C#CS([CH2])(=O)=O: C#CS([CH2-])(=O)=O, 61.3
[C]#CSC: [C-]#CSC, 62.4
[C]#C[N+](=O)[O-]: [C-]#C[N+](=O)[O-], 102.6
[C]#C[SiH3]: [C-]#C[SiH3], 78.2
[C]#C[Si](C)(C)C: [C-]#C[Si](C)(C)C, 73.5
[C]#Cc1ccc(C(F)(F)F)cc1: [C-]#Cc1ccc(C(F)(F)F)cc1, 82.6